## Geometry, computed (gas phase, Å, at the energy minimum)

27
C7H10ClN3O4S2
H -2.649 2.372 1.793
H 0.100 3.129 1.005
N 1.415 1.774 -0.695
O 1.869 -1.244 -1.395
C -0.208 -0.130 -0.180
C -0.403 -2.469 -1.756
O 1.440 -0.095 1.627
C -1.005 2.274 -0.710
C -0.540 2.307 0.722
O 0.150 -0.142 -2.809
H -0.724 3.110 -1.331
C 1.123 -1.965 2.541
H 0.107 -3.048 -2.523
S 0.493 -0.955 -1.681
H -0.337 -2.961 -0.789
N 0.208 -1.922 1.526
N 1.890 -0.919 2.668
H -1.431 -2.261 -2.029
Cl 1.262 -3.287 3.585
O -1.564 -0.463 -0.215
H 2.139 1.341 -0.138
C 0.461 -0.760 1.012
H -1.966 -0.088 0.585
S -1.543 1.666 2.055
C 0.104 1.371 -0.285
H -1.962 1.821 -0.917
H 1.574 1.545 -1.667
SMILES: CS(=O)(=O)[C@@](O)(c1nc(Cl)no1)[C@@]1(N)C[C@H]1S

27
C7H10ClN3O4S2
C 0.996 -2.986 0.348
H 0.472 2.354 1.959
S 0.224 3.902 -0.494
C 0.301 -0.297 -0.329
S 0.778 -1.404 1.100
O -0.326 -1.467 2.013
N -2.724 -1.807 -1.561
C -0.367 2.270 -0.102
O 1.099 -0.630 -1.413
H 1.264 -3.644 1.172
H -0.943 1.205 1.748
H 0.261 3.750 -1.824
Cl -4.818 -0.631 -0.517
O 2.061 -0.946 1.555
N -2.210 -0.094 -0.173
H 0.062 -3.301 -0.107
H 2.558 1.096 0.705
C -3.165 -0.869 -0.771
H 1.845 0.004 -1.329
H 1.793 -2.924 -0.384
H -1.323 2.024 -0.532
C -0.132 1.754 1.293
C -1.125 -0.617 -0.649
C 0.606 1.135 0.140
O -1.337 -1.641 -1.481
N 2.002 1.390 -0.087
H 2.152 2.373 -0.278
SMILES: CS(=O)(=O)[C@@](O)(c1nc(Cl)no1)[C@]1(N)C[C@H]1S

20
C6H8F3NO2
H -0.630 2.780 1.499
H -1.716 -0.056 -2.346
F -0.291 -2.940 -1.754
C -0.024 0.867 1.240
H 1.049 -1.058 1.220
O -0.125 1.633 -1.065
O -0.695 -0.485 -0.590
N 0.194 2.223 1.679
H 0.001 -0.459 -2.544
C 2.172 0.332 2.322
C -0.903 -0.678 -1.980
H 2.964 -0.369 2.544
F -2.374 -2.458 -1.510
C -0.275 0.756 -0.260
H -0.924 0.480 1.727
H 2.248 1.332 2.722
H 0.939 2.639 1.133
C 1.123 -0.046 1.597
C -1.263 -2.129 -2.168
F -1.470 -2.365 -3.467
SMILES: C=C[C@@H](N)C(=O)OCC(F)(F)F

19
C6H7F3O3
H 2.758 1.745 -1.047
H 2.753 2.587 0.588
F -2.620 -0.655 2.350
O -1.477 -0.250 0.567
C 2.355 1.803 -0.044
H -2.175 -1.689 -1.349
H 0.860 0.358 -1.709
C 1.017 1.277 0.212
H -0.543 1.333 -1.252
F -0.504 -1.054 2.396
O -0.550 -1.638 -2.550
C -1.129 -1.387 -1.526
H 0.457 1.684 1.046
O 2.177 0.540 0.605
F -1.803 -2.335 1.270
C -0.468 -0.625 -0.390
H 0.274 -1.272 0.084
C -1.595 -1.061 1.628
C 0.212 0.638 -0.880
SMILES: O=C[C@@H](C[C@@H]1CO1)OC(F)(F)F